**Bond lengths and angles, calculated (gas phase, atoms numbered as in the SMILES, hydrogens last)**

COC(=O)[C@]1(C(=O)O)CN1:

{"bond": "C1-O2", "length_angstrom": 1.437}
{"bond": "O2-C3", "length_angstrom": 1.319}
{"bond": "C3=O4", "length_angstrom": 1.218}
{"bond": "C3-C5", "length_angstrom": 1.490}
{"bond": "C5-C6", "length_angstrom": 1.513}
{"bond": "C6=O7", "length_angstrom": 1.204}
{"bond": "C6-O8", "length_angstrom": 1.325}
{"bond": "C5-C9", "length_angstrom": 1.502}
{"bond": "C9-N10", "length_angstrom": 1.445}
{"bond": "N10-C5", "length_angstrom": 1.470}
{"bond": "C1-H11", "length_angstrom": 1.086}
{"bond": "C1-H12", "length_angstrom": 1.086}
{"bond": "C1-H13", "length_angstrom": 1.083}
{"bond": "O8-H14", "length_angstrom": 0.980}
{"bond": "C9-H15", "length_angstrom": 1.081}
{"bond": "C9-H16", "length_angstrom": 1.080}
{"bond": "N10-H17", "length_angstrom": 1.018}

{"angle": "C1-O2-C3", "value_degrees": 114.9}
{"angle": "O2-C3-O4", "value_degrees": 123.4}
{"angle": "O2-C3-C5", "value_degrees": 113.2}
{"angle": "O4-C3-C5", "value_degrees": 123.3}
{"angle": "C3-C5-C6", "value_degrees": 119.5}
{"angle": "C3-C5-C9", "value_degrees": 118.4}
{"angle": "C3-C5-N10", "value_degrees": 116.7}
{"angle": "C6-C5-C9", "value_degrees": 114.3}
{"angle": "C6-C5-N10", "value_degrees": 115.0}
{"angle": "C9-C5-N10", "value_degrees": 58.2}
{"angle": "C5-C6-O7", "value_degrees": 119.9}
{"angle": "C5-C6-O8", "value_degrees": 117.5}
{"angle": "O7-C6-O8", "value_degrees": 122.6}
{"angle": "C5-C9-N10", "value_degrees": 59.8}

COC(=O)[C@]1(C(C)(C)C)NC[C@@H](OC(F)(F)F)[C@H]1S:

{"bond": "C1-O2", "length_angstrom": 1.436}
{"bond": "O2-C3", "length_angstrom": 1.338}
{"bond": "C3=O4", "length_angstrom": 1.206}
{"bond": "C3-C5", "length_angstrom": 1.549}
{"bond": "C5-C6", "length_angstrom": 1.571}
{"bond": "C6-C7", "length_angstrom": 1.531}
{"bond": "C6-C8", "length_angstrom": 1.530}
{"bond": "C6-C9", "length_angstrom": 1.535}
{"bond": "C5-N10", "length_angstrom": 1.467}
{"bond": "N10-C11", "length_angstrom": 1.472}
{"bond": "C11-C12", "length_angstrom": 1.521}
{"bond": "C12-O13", "length_angstrom": 1.432}
{"bond": "O13-C14", "length_angstrom": 1.337}
{"bond": "C14-F15", "length_angstrom": 1.342}
{"bond": "C14-F16", "length_angstrom": 1.338}
{"bond": "C14-F17", "length_angstrom": 1.319}
{"bond": "C12-C18", "length_angstrom": 1.535}
{"bond": "C18-S19", "length_angstrom": 1.819}
{"bond": "C18-C5", "length_angstrom": 1.546}
{"bond": "C1-H20", "length_angstrom": 1.087}
{"bond": "C1-H21", "length_angstrom": 1.083}
{"bond": "C1-H22", "length_angstrom": 1.086}
{"bond": "C7-H23", "length_angstrom": 1.086}
{"bond": "C7-H24", "length_angstrom": 1.091}
{"bond": "C7-H25", "length_angstrom": 1.086}
{"bond": "C8-H26", "length_angstrom": 1.091}
{"bond": "C8-H27", "length_angstrom": 1.088}
{"bond": "C8-H28", "length_angstrom": 1.089}
{"bond": "C9-H29", "length_angstrom": 1.091}
{"bond": "C9-H30", "length_angstrom": 1.091}
{"bond": "C9-H31", "length_angstrom": 1.090}
{"bond": "N10-H32", "length_angstrom": 1.011}
{"bond": "C11-H33", "length_angstrom": 1.089}
{"bond": "C11-H34", "length_angstrom": 1.090}
{"bond": "C12-H35", "length_angstrom": 1.092}
{"bond": "C18-H36", "length_angstrom": 1.084}
{"bond": "S19-H37", "length_angstrom": 1.337}

{"angle": "C1-O2-C3", "value_degrees": 114.6}
{"angle": "O2-C3-O4", "value_degrees": 123.1}
{"angle": "O2-C3-C5", "value_degrees": 113.5}
{"angle": "O4-C3-C5", "value_degrees": 123.4}
{"angle": "C3-C5-C6", "value_degrees": 107.9}
{"angle": "C3-C5-N10", "value_degrees": 107.9}
{"angle": "C3-C5-C18", "value_degrees": 106.3}
{"angle": "C6-C5-N10", "value_degrees": 112.1}
{"angle": "C6-C5-C18", "value_degrees": 118.9}
{"angle": "N10-C5-C18", "value_degrees": 103.1}
{"angle": "C5-C6-C7", "value_degrees": 111.4}
{"angle": "C5-C6-C8", "value_degrees": 111.5}
{"angle": "C5-C6-C9", "value_degrees": 109.1}
{"angle": "C7-C6-C8", "value_degrees": 109.2}

COC(=O)[C@]1(C(C)(C)C)NC[C@@H](OC(F)(F)F)[C@@H]1S:

{"bond": "C1-O2", "length_angstrom": 1.435}
{"bond": "O2-C3", "length_angstrom": 1.331}
{"bond": "C3=O4", "length_angstrom": 1.207}
{"bond": "C3-C5", "length_angstrom": 1.536}
{"bond": "C5-C6", "length_angstrom": 1.568}
{"bond": "C6-C7", "length_angstrom": 1.529}
{"bond": "C6-C8", "length_angstrom": 1.532}
{"bond": "C6-C9", "length_angstrom": 1.530}
{"bond": "C5-N10", "length_angstrom": 1.479}
{"bond": "N10-C11", "length_angstrom": 1.458}
{"bond": "C11-C12", "length_angstrom": 1.519}
{"bond": "C12-O13", "length_angstrom": 1.437}
{"bond": "O13-C14", "length_angstrom": 1.338}
{"bond": "C14-F15", "length_angstrom": 1.338}
{"bond": "C14-F16", "length_angstrom": 1.320}
{"bond": "C14-F17", "length_angstrom": 1.338}
{"bond": "C12-C18", "length_angstrom": 1.520}
{"bond": "C18-S19", "length_angstrom": 1.817}
{"bond": "C18-C5", "length_angstrom": 1.563}
{"bond": "C1-H20", "length_angstrom": 1.086}
{"bond": "C1-H21", "length_angstrom": 1.083}
{"bond": "C1-H22", "length_angstrom": 1.087}
{"bond": "C7-H23", "length_angstrom": 1.091}
{"bond": "C7-H24", "length_angstrom": 1.090}
{"bond": "C7-H25", "length_angstrom": 1.090}
{"bond": "C8-H26", "length_angstrom": 1.088}
{"bond": "C8-H27", "length_angstrom": 1.091}
{"bond": "C8-H28", "length_angstrom": 1.090}
{"bond": "C9-H29", "length_angstrom": 1.090}
{"bond": "C9-H30", "length_angstrom": 1.091}
{"bond": "C9-H31", "length_angstrom": 1.085}
{"bond": "N10-H32", "length_angstrom": 1.013}
{"bond": "C11-H33", "length_angstrom": 1.087}
{"bond": "C11-H34", "length_angstrom": 1.092}
{"bond": "C12-H35", "length_angstrom": 1.091}
{"bond": "C18-H36", "length_angstrom": 1.089}
{"bond": "S19-H37", "length_angstrom": 1.340}

{"angle": "C1-O2-C3", "value_degrees": 114.7}
{"angle": "O2-C3-O4", "value_degrees": 123.1}
{"angle": "O2-C3-C5", "value_degrees": 113.3}
{"angle": "O4-C3-C5", "value_degrees": 123.6}
{"angle": "C3-C5-C6", "value_degrees": 112.4}
{"angle": "C3-C5-N10", "value_degrees": 106.2}
{"angle": "C3-C5-C18", "value_degrees": 110.4}
{"angle": "C6-C5-N10", "value_degrees": 109.6}
{"angle": "C6-C5-C18", "value_degrees": 112.7}
{"angle": "N10-C5-C18", "value_degrees": 105.1}
{"angle": "C5-C6-C7", "value_degrees": 108.5}
{"angle": "C5-C6-C8", "value_degrees": 109.1}
{"angle": "C5-C6-C9", "value_degrees": 113.6}
{"angle": "C7-C6-C8", "value_degrees": 107.8}

COC(=O)[C@]1(C(C)=O)[C@H](Cl)[C@]1(C)O:

{"bond": "C1-O2", "length_angstrom": 1.437}
{"bond": "O2-C3", "length_angstrom": 1.335}
{"bond": "C3=O4", "length_angstrom": 1.212}
{"bond": "C3-C5", "length_angstrom": 1.485}
{"bond": "C5-C6", "length_angstrom": 1.505}
{"bond": "C6-C7", "length_angstrom": 1.508}
{"bond": "C6=O8", "length_angstrom": 1.212}
{"bond": "C5-C9", "length_angstrom": 1.528}
{"bond": "C9-Cl10", "length_angstrom": 1.740}
{"bond": "C9-C11", "length_angstrom": 1.487}
{"bond": "C11-C12", "length_angstrom": 1.500}
{"bond": "C11-O13", "length_angstrom": 1.373}
{"bond": "C11-C5", "length_angstrom": 1.567}
{"bond": "C1-H14", "length_angstrom": 1.087}
{"bond": "C1-H15", "length_angstrom": 1.083}
{"bond": "C1-H16", "length_angstrom": 1.086}
{"bond": "C7-H17", "length_angstrom": 1.086}
{"bond": "C7-H18", "length_angstrom": 1.088}
{"bond": "C7-H19", "length_angstrom": 1.089}
{"bond": "C9-H20", "length_angstrom": 1.080}
{"bond": "C12-H21", "length_angstrom": 1.089}
{"bond": "C12-H22", "length_angstrom": 1.089}
{"bond": "C12-H23", "length_angstrom": 1.086}
{"bond": "O13-H24", "length_angstrom": 0.971}

{"angle": "C1-O2-C3", "value_degrees": 114.6}
{"angle": "O2-C3-O4", "value_degrees": 122.7}
{"angle": "O2-C3-C5", "value_degrees": 111.6}
{"angle": "O4-C3-C5", "value_degrees": 125.6}
{"angle": "C3-C5-C6", "value_degrees": 118.5}
{"angle": "C3-C5-C9", "value_degrees": 116.9}
{"angle": "C3-C5-C11", "value_degrees": 117.1}
{"angle": "C6-C5-C9", "value_degrees": 116.0}
{"angle": "C6-C5-C11", "value_degrees": 116.7}
{"angle": "C9-C5-C11", "value_degrees": 57.4}
{"angle": "C5-C6-C7", "value_degrees": 117.9}
{"angle": "C5-C6-O8", "value_degrees": 120.7}
{"angle": "C7-C6-O8", "value_degrees": 121.2}
{"angle": "C5-C9-Cl10", "value_degrees": 120.6}

COC(=O)[C@]1(C(C)=O)[C@@H](Cl)[C@@]1(C)O:

{"bond": "C1-O2", "length_angstrom": 1.435}
{"bond": "O2-C3", "length_angstrom": 1.340}
{"bond": "C3=O4", "length_angstrom": 1.206}
{"bond": "C3-C5", "length_angstrom": 1.492}
{"bond": "C5-C6", "length_angstrom": 1.495}
{"bond": "C6-C7", "length_angstrom": 1.504}
{"bond": "C6=O8", "length_angstrom": 1.219}
{"bond": "C5-C9", "length_angstrom": 1.533}
{"bond": "C9-Cl10", "length_angstrom": 1.738}
{"bond": "C9-C11", "length_angstrom": 1.484}
{"bond": "C11-C12", "length_angstrom": 1.500}
{"bond": "C11-O13", "length_angstrom": 1.370}
{"bond": "C11-C5", "length_angstrom": 1.569}
{"bond": "C1-H14", "length_angstrom": 1.086}
{"bond": "C1-H15", "length_angstrom": 1.087}
{"bond": "C1-H16", "length_angstrom": 1.083}
{"bond": "C7-H17", "length_angstrom": 1.085}
{"bond": "C7-H18", "length_angstrom": 1.089}
{"bond": "C7-H19", "length_angstrom": 1.088}
{"bond": "C9-H20", "length_angstrom": 1.080}
{"bond": "C12-H21", "length_angstrom": 1.089}
{"bond": "C12-H22", "length_angstrom": 1.087}
{"bond": "C12-H23", "length_angstrom": 1.089}
{"bond": "O13-H24", "length_angstrom": 0.973}

{"angle": "C1-O2-C3", "value_degrees": 114.5}
{"angle": "O2-C3-O4", "value_degrees": 123.4}
{"angle": "O2-C3-C5", "value_degrees": 111.1}
{"angle": "O4-C3-C5", "value_degrees": 125.4}
{"angle": "C3-C5-C6", "value_degrees": 118.7}
{"angle": "C3-C5-C9", "value_degrees": 114.2}
{"angle": "C3-C5-C11", "value_degrees": 115.7}
{"angle": "C6-C5-C9", "value_degrees": 118.1}
{"angle": "C6-C5-C11", "value_degrees": 118.2}
{"angle": "C9-C5-C11", "value_degrees": 57.2}
{"angle": "C5-C6-C7", "value_degrees": 118.8}
{"angle": "C5-C6-O8", "value_degrees": 120.9}
{"angle": "C7-C6-O8", "value_degrees": 120.3}
{"angle": "C5-C9-Cl10", "value_degrees": 120.8}